Reaction thermochemistry, computed (isolated molecules, 298.15 K, ±2 kJ/mol)

reaction: reaction enthalpy (kJ/mol), Gibbs energy of reaction (kJ/mol), log10 K
FC(F)(F)OC1C=N1 + hydrogen ([H][H]) -> FC(F)(F)OC1CN1: -140, -102, 17.8
FC(F)(F)OC1C=N1 + chlorine (ClCl) -> FC(F)(F)OC1(Cl)C=N1 + hydrogen chloride (Cl): -109, -105, 18.4